## Calculated tautomeric equilibria (isolated molecules, 298.15 K, machine-learned potential, ±1.4 kJ/mol)

tautomer A: tautomer B; ΔH (A to B) (kJ/mol); ΔG (A to B) (kJ/mol); B at equilibrium (%)
C=C(O)CSCBr: CC(=O)CSCBr; -45; -48; >99
CC(O)=CSCBr: CC(=O)CSCBr; -23; -24; >99